Isomers, computed (isolated molecules, 298.15 K):

C6H10O4S (±0.5 kcal/mol)

| isomer | ΔH relative to the lowest isomer listed (kcal/mol) |
| --- | --- |
| C#CCOCOCS(C)(=O)=O | 75.1 |
| CS(=O)(=O)[C@@H](C=O)C[C@@H]1CO1 | 47.3 |
| C=CCOC(=O)OC[S@@](C)=O | 36.3 |
| COC(=O)[C@@H](C=O)C[S@@](C)=O | 24.6 |
| C[S@@](=O)[C@@H](CC=O)CC(=O)O | 12.4 |
| C[S@@](=O)C[C@@H](CC=O)C(=O)O | 10.5 |
| COC(=O)C[C@@H](C=O)[S@@](C)=O | 24.8 |
| CC(=O)CCOC(=O)OCS | 0.0 |

C5H7NO (±0.3 kcal/mol)

| isomer | ΔH relative to the lowest isomer listed (kcal/mol) |
| --- | --- |
| CO[C@@H]1C[C@H]1C#N | 26.4 |
| C=C[C@@H](C)N=C=O | 0.0 |
| C=C/C=N/C(C)=O | 6.3 |
| CC(=O)C#CCN | 32.0 |

C5H7NO2 (±0.18 kcal/mol)

| isomer | ΔH relative to the lowest isomer listed (kcal/mol) |
| --- | --- |
| CC(=O)/N=C\[C@@H]1CO1 | 1.0 |
| CC(=O)/N=C/[C@@H]1CO1 | 0.0 |

C11H12N6O5 (±0.3 kcal/mol)

| isomer | ΔH relative to the lowest isomer listed (kcal/mol) |
| --- | --- |
| CO/N=C(/c1nnon1)N(NCOc1ccccc1)C(=O)O | 0.0 |
| CO/N=C(\c1nnon1)N(NCOc1ccccc1)C(=O)O | 2.4 |